# Reaction energies, calculated (gas phase, 298.15 K, ±0.7 kcal/mol)

reaction	ΔH (kcal/mol)
CC(=O)NC=CC(C=O)C(F)F + C ⇌ C=CNC(C)=O + CC(C=O)C(F)F	5.8
CC(=O)NC=CC(C=O)C(F)F + Cl ⇌ CC(=O)NCC(Cl)C(C=O)C(F)F	-9.2
CN(C)C1CCCCC1S + ClCl ⇌ CN(C)C1CCCCC1(S)Cl + Cl	-27.3
CN(C)C1CCCCC1S + ClCl ⇌ CN(C)C1(Cl)CCCCC1S + Cl	-32.1
CC(C)c1nccc(C#N)n1 + O ⇌ CC(C)c1nccc(C(N)=O)n1	-25.4
CC(C)c1nccc(C#N)n1 + ClCl ⇌ CC(CCl)c1nccc(C#N)n1 + Cl	-28.6
C#CCC(N)C=O + O ⇌ C#CCC(N)C(O)O	-11.6
C#CCC(N)C=O + OO ⇌ C#CCC(N)C(=O)O + O	-88.6
OB(O)C=C(c1ccccc1)C1CC1 + ClCl ⇌ OB(O)C=C(c1ccccc1)C1(Cl)CC1 + Cl	-29.4
OB(O)C=C(c1ccccc1)C1CC1 + C ⇌ Cc1ccccc1 + OB(O)C=CC1CC1	6.5
CC#CC1CCO1 + [H][H] ⇌ CC=CC1CCO1	-41.0
CC#CC1CCO1 + C ⇌ C#CC + CC1CCO1	2.4
CC(=O)c1cccc(C=CCN)c1 + CN ⇌ CN=C(C)c1cccc(C=CCN)c1 + O	0.4
CC(=O)c1cccc(C=CCN)c1 + C ⇌ C=Cc1cccc(C(C)=O)c1 + CCN	5.1
O=C=CCC(F)(F)F + C ⇌ C=C=O + CCC(F)(F)F	-0.8
O=C=CCC(F)(F)F + ClCl ⇌ O=C=CC(Cl)C(F)(F)F + Cl	-24.2
C=CCC(=O)C=CC(C)=O + C ⇌ C=CC(C)=O + C=CCC(C)=O	4.3
C=CCC(=O)C=CC(C)=O + BrBr ⇌ C=CCC(=O)C(Br)C(Br)C(C)=O	-24.1
CS(=O)(=O)c1cccnc1Br + ClCl ⇌ CS(=O)(=O)c1c(Cl)ccnc1Br + Cl	-19.5
CS(=O)(=O)c1cccnc1Br + ClCl ⇌ O=S(=O)(CCl)c1cccnc1Br + Cl	-23.0
COC(=O)c1ccc(OC)[nH]1 + O[N+](=O)[O-] ⇌ COC(=O)c1[nH]c(OC)cc1[N+](=O)[O-] + O	-23.8
COC(=O)c1ccc(OC)[nH]1 + ClCl ⇌ COC(=O)c1ccc(OCCl)[nH]1 + Cl	-29.1
CCC(C)(C)[N+](=O)[O-] + C ⇌ CC + CC(C)(C)[N+](=O)[O-]	2.6
CCC(C)(C)[N+](=O)[O-] + 3 [H][H] ⇌ CCC(C)(C)N + 2 O	-101.6